Conformers of C[Si](C)(C)/C=C/C=C/C=C\O (calculated, gas phase, atoms numbered as in the SMILES, hydrogens last, ±0.004 eV):

conformer	shape	relative energy (eV)
1	C1-Si2-C5-C6 0°; C5-C6-C7-C8 180°; C7-C8-C9-C10 -179°; C9-C10-O11-H27 0°	0.000
2	C1-Si2-C5-C6 0°; C5-C6-C7-C8 180°; C7-C8-C9-C10 180°; C9-C10-O11-H27 -180°	0.015
3	C1-Si2-C5-C6 -121°; C5-C6-C7-C8 179°; C7-C8-C9-C10 -36°; C9-C10-O11-H27 -6°	0.055
4	C1-Si2-C5-C6 -117°; C5-C6-C7-C8 -179°; C7-C8-C9-C10 0°; C9-C10-O11-H27 -180°	0.106
5	C1-Si2-C5-C6 -120°; C5-C6-C7-C8 -25°; C7-C8-C9-C10 179°; C9-C10-O11-H27 -1°	0.134